## Bond lengths and angles, calculated (gas phase, atoms numbered as in the SMILES, hydrogens last)

### CC(=O)N[C@H]1C=CCC[C@H]1S(C)(=O)=O

bond,length (Å)
C1-C2,1.503
C2=O3,1.221
C2-N4,1.362
N4-C5,1.450
C5-C6,1.507
C6=C7,1.334
C7-C8,1.500
C8-C9,1.524
C9-C10,1.527
C10-S11,1.794
S11-C12,1.762
S11=O13,1.437
S11=O14,1.436
C10-C5,1.539

angle,value (degrees)
C1-C2-O3,122.6
C1-C2-N4,115.1
O3-C2-N4,122.3
C2-N4-C5,122.1
N4-C5-C6,109.2
N4-C5-C10,114.4
C6-C5-C10,109.1
C5-C6-C7,123.8
C6-C7-C8,123.7
C7-C8-C9,112.0
C8-C9-C10,108.9
C9-C10-S11,108.5
C9-C10-C5,111.1
S11-C10-C5,116.3

### CC(=O)N[C@H]1C=CCC[C@@H]1S(C)(=O)=O

bond,length (Å)
C1-C2,1.503
C2=O3,1.220
C2-N4,1.366
N4-C5,1.447
C5-C6,1.509
C6=C7,1.334
C7-C8,1.500
C8-C9,1.525
C9-C10,1.526
C10-S11,1.795
S11-C12,1.763
S11=O13,1.437
S11=O14,1.436
C10-C5,1.535

angle,value (degrees)
C1-C2-O3,122.7
C1-C2-N4,115.1
O3-C2-N4,122.2
C2-N4-C5,121.0
N4-C5-C6,110.1
N4-C5-C10,113.5
C6-C5-C10,109.2
C5-C6-C7,124.2
C6-C7-C8,123.3
C7-C8-C9,111.6
C8-C9-C10,109.6
C9-C10-S11,112.0
C9-C10-C5,110.0
S11-C10-C5,115.2